Isomers (computed, isolated molecules, 298.15 K):

**C7H12O3S (±0.02 eV)**

isomer: relative enthalpy (eV)
- C=CS(=O)(=O)CCCC(C)=O: 1.486
- CCCOC(=S)COC(C)=O: 0.697
- CC(C)CC(=S)OCC(=O)O: 0.359
- CS[C@@H](CCC(C)=O)C(=O)O: 0.000
- CCCC(=S)OCCC(=O)O: 0.298
- C=CC/C=C\COS(C)(=O)=O: 2.055
- C[S@@](=O)[C@@H](CC1CC1)C(=O)O: 1.517
- CC(=O)CC[C@@H](C=O)[S@](C)=O: 1.607
- COCSC(=O)CCC(C)=O: 0.944
- COCOC(=S)CCC(C)=O: 1.452
- COCCC(=S)OCC(C)=O: 1.687
- CC(C)COC(=S)CC(=O)O: 0.303

**C7H13NO2 (±0.02 eV)**

- NCCC[C@@H](C=O)CC=O: 0.358
- NC(=O)[C@@H](CO)CC1CC1: 0.000
- C=C(C)/C(CCOC)=N/O: 2.156

**C19H28N2O (±0.014 eV)**

- c1ccc2c(c1)CC[C@@H]2C[C@@H]1C[C@@H](C[C@@H]2COCN2)CCN1: 0.171
- c1ccc2c(c1)CC[C@@H]2C[C@H]1C[C@@H](C[C@@H]2COCN2)CCN1: 0.020
- c1ccc2c(c1)CC[C@@H]2C[C@@H]1C[C@@H](C[C@H]2COCN2)CCN1: 0.162
- c1ccc2c(c1)CC[C@@H]2C[C@@H]1C[C@H](C[C@H]2COCN2)CCN1: 0.000

**C13H20N2O2S (±0.012 eV)**

- O=S(=O)(N[C@@H]1CCC[C@@H]2CCC[C@@H]21)c1cc[nH]c1: 0.039
- O=S(=O)(N[C@@H]1CCC[C@H]2CCC[C@H]21)c1cc[nH]c1: 0.009
- O=S(=O)(N[C@@H]1CCC[C@H]2CCC[C@@H]21)c1cc[nH]c1: 0.049
- O=S(=O)(N[C@@H]1CCC[C@@H]2CCC[C@H]21)c1cc[nH]c1: 0.000

**C14H24N4O4S (±0.014 eV)**

- CN(C)[C@@]1(C#N)C[C@@]([C@@H](O)[C@H]2CCNCOC2)([N+](=O)[O-])CCS1: 0.000
- CN(C)[C@@]1(C#N)C[C@]([C@@H](O)[C@@H]2CCNCOC2)([N+](=O)[O-])CCS1: 0.141

**C5H8BrNOS (±0.008 eV)**

- O/N=C\[C@@H]1C[C@H](Br)CS1: 0.046
- O/N=C/[C@@H]1C[C@H](Br)CS1: 0.000
- O/N=C\[C@@H]1C[C@@H](Br)CS1: 0.053
- O/N=C/[C@@H]1C[C@@H](Br)CS1: 0.011

**C12H18FNO2S2 (±0.012 eV)**

- CS(=O)(=O)[C@@]1(C#C[C@H]2SCC[C@H]2F)CCCNC1: 0.000
- CS(=O)(=O)[C@@]1(C#C[C@@H]2SCC[C@@H]2F)CCCNC1: 0.043
- CS(=O)(=O)[C@@]1(C#C[C@@H]2SCC[C@H]2F)CCCNC1: 0.046
- CS(=O)(=O)[C@@]1(C#C[C@H]2SCC[C@@H]2F)CCCNC1: 0.031

**C9H12Si (±0.009 eV)**

- C#CC[C@H]1C=C[C@H]([SiH3])C=C1: 0.012
- C#CC[C@H]1C=C[C@@H]([SiH3])C=C1: 0.000